**Electron affinities of radicals, computed (isolated molecules, 298.15 K, ±0.6 kcal/mol)**

| radical | anion | electron affinity (kcal/mol) |
| --- | --- | --- |
| [CH2]C(=O)OC1CCCC(C(N)=O)C1 | [CH2-]C(=O)OC1CCCC(C(N)=O)C1 | 50.4 |
| CC(=O)OC1CCC[C](C(N)=O)C1 | CC(=O)OC1CCC[C-](C(N)=O)C1 | 36.0 |
| CC(=O)OC1CCCC(C([NH])=O)C1 | CC(=O)OC1CCCC(C([NH-])=O)C1 | 70.4 |
| [CH2]C(=O)OC1CCCC(C)C1 | [CH2-]C(=O)OC1CCCC(C)C1 | 41.2 |
| [CH2]C(=O)OC1CCCC(C2CC2)C1 | [CH2-]C(=O)OC1CCCC(C2CC2)C1 | 42.2 |